Conformers of COC#CCO, computed (gas phase, atoms numbered as in the SMILES, hydrogens last, from a machine-learned potential, ±0.004 eV)

conformer,shape,energy above the lowest (eV)
1,C4-C5-O6-H12 47°,0.000
2,C4-C5-O6-H12 180°,0.103